Tautomers, calculated (isolated molecules, 298.15 K, ±3 kJ/mol):

tautomer A: tautomer B; ΔH (A to B) (kJ/mol); ΔG (A to B) (kJ/mol)
CN(C)c1cccc(OC[N+](=O)[O-])c1: CN(C)c1cccc(OC=[N+]([O-])O)c1; 64; 61